## Electron affinities of radicals (computed, gas phase, 298.15 K, ±0.5 kcal/mol)

radical	anion	electron affinity (kcal/mol)
CP(C)C1=CN=N[N]1	CP(C)c1cnn[n-]1	76.0
[O]c1ncc(CCCC2COCC3CCOCC23)[nH]1	[O-]c1ncc(CCCC2COCC3CCOCC23)[nH]1	50.5
OC1=NC=C(CCCC2COCC3CCOCC23)[N]1	Oc1ncc(CCCC2COCC3CCOCC23)[n-]1	58.2
[C]#CCC=CC(=O)CC	[C-]#CCC=CC(=O)CC	74.5
C=CC([O])c1ccc(C(F)(F)F)cc1	C=CC([O-])c1ccc(C(F)(F)F)cc1	62.8
CN(C)CC(C)(C)[O]	CN(C)CC(C)(C)[O-]	47.2
[NH]C(=O)c1cccc(C(=O)C[N+](=O)[O-])c1	[NH-]C(=O)c1cccc(C(=O)C[N+](=O)[O-])c1	84.3
CCC[N]C(=O)C(N)OC(C)=O	CCC[N-]C(=O)C(N)OC(C)=O	69.9
CCCNC(=O)[C](N)OC(C)=O	CCCNC(=O)[C-](N)OC(C)=O	28.8
[CH2]C(=O)OC(N)C(=O)NCCC	[CH2-]C(=O)OC(N)C(=O)NCCC	51.5
C=C([O])CC	C=C([O-])CC	42.1
[CH2]C(=O)C1CCCC1C(C)=O	[CH2-]C(=O)C1CCCC1C(C)=O	52.7
CC(=O)[C]1CCCC1C(C)=O	CC(=O)[C-]1CCCC1C(C)=O	44.6
[C]#CCC=CSC(Br)C=C	[C-]#CCC=CSC(Br)C=C	77.3